Computed bond lengths and angles (gas phase, atoms numbered as in the SMILES, hydrogens last)

CCC[C@@H](COC)C(F)(F)F

| bond | length (Å) |
| --- | --- |
| C1-C2 | 1.522 |
| C2-C3 | 1.522 |
| C3-C4 | 1.528 |
| C4-C5 | 1.522 |
| C5-O6 | 1.407 |
| O6-C7 | 1.409 |
| C4-C8 | 1.514 |
| C8-F9 | 1.343 |
| C8-F10 | 1.334 |
| C8-F11 | 1.343 |

| angle | value (degrees) |
| --- | --- |
| C1-C2-C3 | 111.7 |
| C2-C3-C4 | 112.9 |
| C3-C4-C5 | 113.1 |
| C3-C4-C8 | 110.7 |
| C5-C4-C8 | 111.8 |
| C4-C5-O6 | 109.7 |
| C5-O6-C7 | 111.3 |
| C4-C8-F9 | 111.6 |
| C4-C8-F10 | 113.3 |
| C4-C8-F11 | 110.9 |
| F9-C8-F10 | 107.1 |
| F9-C8-F11 | 106.6 |
| F10-C8-F11 | 107.0 |

OC/C(=N\O)c1conn1

| bond | length (Å) |
| --- | --- |
| O1-C2 | 1.412 |
| C2-C3 | 1.509 |
| C3=N4 | 1.281 |
| N4-O5 | 1.393 |
| C3-C6 | 1.461 |
| C6:C7 | 1.357 |
| C7:O8 | 1.330 |
| O8:N9 | 1.417 |
| N9:N10 | 1.257 |
| N10:C6 | 1.379 |

| angle | value (degrees) |
| --- | --- |
| O1-C2-C3 | 111.9 |
| C2-C3-N4 | 126.6 |
| C2-C3-C6 | 118.3 |
| N4-C3-C6 | 115.1 |
| C3-N4-O5 | 112.2 |
| C3-C6-C7 | 132.3 |
| C3-C6-N10 | 121.8 |
| C7-C6-N10 | 105.9 |
| C6-C7-O8 | 108.8 |
| C7-O8-N9 | 106.6 |
| O8-N9-N10 | 107.9 |
| N9-N10-C6 | 110.9 |

CO[C@@H]1[C@H](P(C)C)Cc2ccc3nocc3c2[C@@H]1P(C)C

| bond | length (Å) |
| --- | --- |
| C1-O2 | 1.414 |
| O2-C3 | 1.415 |
| C3-C4 | 1.536 |
| C4-P5 | 1.859 |
| P5-C6 | 1.838 |
| P5-C7 | 1.839 |
| C4-C8 | 1.523 |
| C8-C9 | 1.506 |
| C9:C10 | 1.442 |
| C10:C11 | 1.357 |
| C11:C12 | 1.424 |
| C12:N13 | 1.320 |
| N13:O14 | 1.388 |
| O14:C15 | 1.336 |
| C15:C16 | 1.372 |
| C16:C17 | 1.439 |
| C17-C18 | 1.515 |
| C18-P19 | 1.880 |
| P19-C20 | 1.835 |
| P19-C21 | 1.833 |
| C18-C3 | 1.535 |
| C17:C9 | 1.371 |
| C16:C12 | 1.431 |

| angle | value (degrees) |
| --- | --- |
| C1-O2-C3 | 114.8 |
| O2-C3-C4 | 112.4 |
| O2-C3-C18 | 108.5 |
| C4-C3-C18 | 108.4 |
| C3-C4-P5 | 116.6 |
| C3-C4-C8 | 107.4 |
| P5-C4-C8 | 111.5 |
| C4-P5-C6 | 98.3 |
| C4-P5-C7 | 99.3 |
| C6-P5-C7 | 98.2 |
| C4-C8-C9 | 111.2 |
| C8-C9-C10 | 116.7 |
| C8-C9-C17 | 121.7 |
| C10-C9-C17 | 121.5 |

N#C[C@@H]1CN(C=O)CCO1

| bond | length (Å) |
| --- | --- |
| N1#C2 | 1.156 |
| C2-C3 | 1.480 |
| C3-C4 | 1.526 |
| C4-N5 | 1.443 |
| N5-C6 | 1.360 |
| C6=O7 | 1.211 |
| N5-C8 | 1.447 |
| C8-C9 | 1.517 |
| C9-O10 | 1.425 |
| O10-C3 | 1.413 |

| angle | value (degrees) |
| --- | --- |
| N1-C2-C3 | 178.7 |
| C2-C3-C4 | 110.8 |
| C2-C3-O10 | 110.6 |
| C4-C3-O10 | 111.0 |
| C3-C4-N5 | 109.0 |
| C4-N5-C6 | 120.9 |
| C4-N5-C8 | 115.7 |
| C6-N5-C8 | 123.3 |
| N5-C6-O7 | 124.9 |
| N5-C8-C9 | 109.2 |
| C8-C9-O10 | 110.5 |
| C9-O10-C3 | 112.3 |

C=Cc1ccc(C#N)cn1

| bond | length (Å) |
| --- | --- |
| C1=C2 | 1.335 |
| C2-C3 | 1.467 |
| C3:C4 | 1.398 |
| C4:C5 | 1.383 |
| C5:C6 | 1.393 |
| C6-C7 | 1.431 |
| C7#N8 | 1.158 |
| C6:C9 | 1.399 |
| C9:N10 | 1.325 |
| N10:C3 | 1.343 |

| angle | value (degrees) |
| --- | --- |
| C1-C2-C3 | 123.7 |
| C2-C3-C4 | 119.9 |
| C2-C3-N10 | 118.0 |
| C4-C3-N10 | 122.1 |
| C3-C4-C5 | 119.6 |
| C4-C5-C6 | 118.2 |
| C5-C6-C7 | 121.3 |
| C5-C6-C9 | 118.5 |
| C7-C6-C9 | 120.2 |
| C6-C7-N8 | 179.9 |
| C6-C9-N10 | 123.4 |
| C9-N10-C3 | 118.2 |

O=C(O)C/N=C\c1ccc([N+](=O)[O-])cc1

| bond | length (Å) |
| --- | --- |
| O1=C2 | 1.198 |
| C2-O3 | 1.335 |
| C2-C4 | 1.525 |
| C4-N5 | 1.449 |
| N5=C6 | 1.273 |
| C6-C7 | 1.479 |
| C7:C8 | 1.398 |
| C8:C9 | 1.386 |
| C9:C10 | 1.386 |
| C10-N11 | 1.471 |
| N11=O12 | 1.221 |
| N11-O13 | 1.221 |
| C10:C14 | 1.385 |
| C14:C15 | 1.388 |
| C15:C7 | 1.398 |

| angle | value (degrees) |
| --- | --- |
| O1-C2-O3 | 123.2 |
| O1-C2-C4 | 121.9 |
| O3-C2-C4 | 114.9 |
| C2-C4-N5 | 110.1 |
| C4-N5-C6 | 122.6 |
| N5-C6-C7 | 130.1 |
| C6-C7-C8 | 116.9 |
| C6-C7-C15 | 123.8 |
| C8-C7-C15 | 119.2 |
| C7-C8-C9 | 121.0 |
| C8-C9-C10 | 118.2 |
| C9-C10-N11 | 118.7 |
| C9-C10-C14 | 122.5 |
| N11-C10-C14 | 118.8 |